**Electron affinities of radicals, computed (gas phase, 298.15 K, ±2 kJ/mol)**

radical,anion,electron affinity (kJ/mol)
[O]CN(C=O)CC(F)(F)F,O=CN(C[O-])CC(F)(F)F,295.6
[O]CN(C=O)CC(F)F,O=CN(C[O-])CC(F)F,288.0
[O]CN(C=O)CC1CCC1,O=CN(C[O-])CC1CCC1,265.0
[O]CN(C=O)CCc1ccccc1,O=CN(C[O-])CCc1ccccc1,271.0
[O]CN(C=O)CF,O=CN(C[O-])CF,276.6
[O]CN(C=O)COC(F)(F)F,O=CN(C[O-])COC(F)(F)F,297.1
[O]CN(C=O)Cc1ccco1,O=CN(C[O-])Cc1ccco1,270.9